## Calculated acidities (gas phase, 298.15 K, machine-learned potential, ±0.4 kcal/mol)

### CC(=O)OCN

| ion formed | atom | deprotonation enthalpy (kcal/mol) |
| --- | --- | --- |
| [CH2-]C(=O)OCN | C | 371.9 |

### CC(=O)OCP(C)C

| ion formed | atom | deprotonation enthalpy (kcal/mol) |
| --- | --- | --- |
| [CH2-]C(=O)OCP(C)C | C | 366.6 |

### CC(=O)OCS

| ion formed | atom | deprotonation enthalpy (kcal/mol) |
| --- | --- | --- |
| CC(=O)OC[S-] | S | 345.2 |
| [CH2-]C(=O)OCS | C | 364.7 |

### CC(=O)OC[SiH3]

| ion formed | atom | deprotonation enthalpy (kcal/mol) |
| --- | --- | --- |
| [CH2-]C(=O)OC[SiH3] | C | 369.2 |

### COC(=O)COC(C)=O

| ion formed | atom | deprotonation enthalpy (kcal/mol) |
| --- | --- | --- |
| COC(=O)[CH-]OC(C)=O | C | 366.8 |
| [CH2-]C(=O)OCC(=O)OC | C | 366.8 |

### CSCOC(C)=O

| ion formed | atom | deprotonation enthalpy (kcal/mol) |
| --- | --- | --- |
| [CH2-]C(=O)OCSC | C | 364.8 |